Calculated torsional profiles (gas phase, the rest relaxed at each angle, atoms numbered as in the SMILES, hydrogens last, from a machine-learned potential, ±0.4 kJ/mol)

O=C(O)CF:

O1-C2-C4-F5 angle (degrees): relative energy (kJ/mol)
- -150: 6
- -120: 20
- -90: 31
- -60: 33
- -30: 27
- 0: 23
- 30: 27
- 60: 33
- 90: 31
- 120: 20
- 150: 6
- 180: 0

COC(=O)C1=NNCC1:

O2-C3-C5-N6 angle (degrees): relative energy (kJ/mol)
- -150: 8
- -120: 17
- -90: 22
- -60: 13
- -30: 3
- 0: 0
- 30: 3
- 60: 13
- 90: 22
- 120: 17
- 150: 8
- 180: 5

C[Si](C)(C)[C@@H]1C=CCC[C@@H]1CC#N:

C9-C10-C11-C12 angle (degrees): relative energy (kJ/mol)
- -150: 28
- -120: 27
- -90: 17
- -60: 13
- -30: 24
- 0: 22
- 30: 5
- 60: 0
- 90: 10
- 120: 11
- 150: 5
- 180: 14

O=[N+]([O-])c1ccc(C2C=C2)cc1:

O1-N2-C4-C5 angle (degrees): relative energy (kJ/mol)
- -150: 4
- -120: 15
- -90: 24
- -60: 16
- -30: 4
- 0: 0
- 30: 4
- 60: 16
- 90: 24
- 120: 15
- 150: 4
- 180: 0